Enthalpies of homolysis of CSc1cc(S(C)(=O)=O)no1 (calculated, isolated molecules, 298.15 K, ±0.5 kcal/mol)

bond: radicals formed | enthalpy of homolysis (kcal/mol)
- C-S: [CH3] + CS(=O)(=O)c1cc([S])on1 | 68.2
- C-S: C[S] + CS(=O)(=O)c1c[c]on1 | 93.9
- C-S: CSc1c[c]no1 + C[S](=O)=O | 81.6
- C-S: CSc1cc([S](=O)=O)no1 + [CH3] | 74.9
- C-H: [CH2]Sc1cc(S(C)(=O)=O)no1 + [H] | 96.4
- C-H: CSc1[c]c(S(C)(=O)=O)no1 + [H] | 123.4
- C-H: [CH2]S(=O)(=O)c1cc(SC)on1 + [H] | 105.2